# Hydrogenation of the C=O bond with [H][H] by substituent (calculated, gas phase, 298.15 K, from a machine-learned potential, ±0.6 kcal/mol)

substituent             molecule                 product                 reaction enthalpy (kcal/mol)
methoxy                 C#CCC(=O)COC             C#CCC(O)COC             -19.5
trifluoromethyl         C#CCC(=O)CC(F)(F)F       C#CCC(O)CC(F)(F)F       -19.4
dimethoxyphosphoryloxy  C#CCC(=O)COP(=O)(OC)OC   C#CCC(O)COP(=O)(OC)OC   -19.2
acetoxy                 C#CCC(=O)COC(C)=O        C#CCC(O)COC(C)=O        -18.3
nitroamino              C#CCC(=O)CN[N+](=O)[O-]  C#CCC(O)CN[N+](=O)[O-]  -18.2
amino                   C#CCC(=O)CN              C#CCC(O)CN              -18.0
hydroxy                 C#CCC(=O)CO              C#CCC(O)CO              -16.3
ethyl                   C#CCC(=O)CCC             C#CCC(O)CCC             -16.2